**Calculated geometry (gas phase, Å, at the energy minimum)**

CC#CC/C(=N\O)c1ccncc1, C10H10N2O:

Rotational constants (GHz): 1.051, 0.540, 0.386

23
CC#CC/C(=N\O)c1ccncc1 C10H10N2O
C -0.471 -2.795 0.847
C -1.192 1.248 -2.195
H -0.984 -3.548 0.262
C -0.113 1.027 -1.704
H 1.309 -0.239 3.004
H 1.943 3.306 1.328
C -0.053 -1.614 0.243
H 1.885 1.540 -1.313
H -0.259 -1.447 -0.805
C 1.068 0.614 0.418
N 1.356 1.553 1.240
C -2.495 1.526 -2.793
H 0.501 -2.400 3.909
C 0.801 -0.945 2.365
H -2.825 2.532 -2.543
C 1.182 0.744 -1.082
H 1.585 -0.187 -1.483
O 1.782 2.712 0.593
C 0.600 -0.655 1.014
H -3.242 0.823 -2.430
N -0.282 -3.082 2.134
H -2.446 1.443 -3.877
C 0.348 -2.155 2.867

CC#CC/C(CC#N)=N\O, C7H8N2O:

Rotational constants (GHz): 1.808, 0.850, 0.631

18
CC#CC/C(CC#N)=N\O C7H8N2O
H 1.703 -3.433 -0.523
H -1.336 3.208 2.647
C -1.429 0.349 -1.614
C 1.089 -0.334 0.126
H 1.502 -2.623 -2.078
N -1.574 1.866 1.385
H -1.560 -0.911 0.033
H 3.034 -2.507 -1.214
H -2.795 0.361 -0.030
H 1.024 1.764 0.273
N -1.188 0.527 -2.730
O -0.720 2.638 2.181
C -0.915 1.016 0.697
C 1.477 -1.339 -0.414
H 0.891 0.936 1.799
C 0.587 0.885 0.753
C -1.744 0.137 -0.199
C 1.954 -2.540 -1.092

C/C(=N\O)C(C)C, C5H11NO:

Rotational constants (GHz): 4.436, 1.578, 1.565

18
C/C(=N\O)C(C)C C5H11NO
H -1.240 1.305 3.282
O -0.870 0.552 2.818
N -0.732 1.060 1.508
C -0.235 0.178 0.727
C -0.042 0.601 -0.703
C -0.884 -0.258 -1.645
H -0.573 -1.303 -1.609
H -0.733 -1.705 1.598
H 0.878 -1.141 1.981
H 1.562 0.903 -2.118
H -1.940 -0.207 -1.384
H -0.768 0.086 -2.672
H 1.826 -0.460 -1.037
H 0.539 -1.792 0.366
H 2.032 1.189 -0.439
C 1.433 0.556 -1.093
H -0.390 1.633 -0.764
C 0.138 -1.199 1.184

C/C(=N/O)C(F)F, C3H5F2NO:

Rotational constants (GHz): 3.498, 2.083, 1.723

12
C/C(=N/O)C(F)F C3H5F2NO
H -0.903 -0.208 2.924
F -0.929 -1.188 -1.503
C 0.001 0.204 0.118
H 1.472 1.077 -1.149
C -0.083 -1.191 -0.438
H -0.419 -1.936 0.272
C 0.466 1.291 -0.792
F 1.141 -1.552 -0.906
N -0.302 0.508 1.321
H 0.463 2.236 -0.258
O -0.721 -0.601 2.069
H -0.188 1.361 -1.659